# Bond strengths of CN(C)CC=CC(=O)CC(=O)O, computed (gas phase, 298.15 K, ±2 kJ/mol)

bond  radicals formed                                  bond dissociation enthalpy (kJ/mol)
C-N   C[N]C + [CH2]C=CC(=O)CC(=O)O                     262.2
C-H   CN(C)[CH]C=CC(=O)CC(=O)O + hydrogen atom ([H])   287.5
C-C   CN(C)CC=C[C]=O + [CH2]C(=O)O                     327.1
C-N   methyl radical ([CH3]) + C[N]CC=CC(=O)CC(=O)O    333.5
C-C   [CH2]C(=O)C=CCN(C)C + O=[C]O                     357.8
C-H   CN(C)CC=CC(=O)[CH]C(=O)O + hydrogen atom ([H])   380.1
C-H   [CH2]N(C)CC=CC(=O)CC(=O)O + hydrogen atom ([H])  392.6
C-C   [CH2]N(C)C + [CH]=CC(=O)CC(=O)O                  394.2
C-C   [CH]=CCN(C)C + O=[C]CC(=O)O                      411.8
C-H   CN(C)CC=[C]C(=O)CC(=O)O + hydrogen atom ([H])    450.1
C-H   CN(C)C[C]=CC(=O)CC(=O)O + hydrogen atom ([H])    454.7
C-O   CN(C)CC=CC(=O)C[C]=O + hydroxyl radical ([OH])   456.0
O-H   CN(C)CC=CC(=O)CC([O])=O + hydrogen atom ([H])    461.3